Conformers (calculated, gas phase, atoms numbered as in the SMILES, hydrogens last, ±0.004 eV)

C#Cc1nncc(Sc2ccc(C(C)C)cc2)n1

| conformer | shape | ΔE (eV) |
| --- | --- | --- |
| 1 | C6-C7-S8-C9 1°; C7-S8-C9-C10 88°; C11-C12-C13-C14 58° | 0.000 |
| 2 | C6-C7-S8-C9 2°; C7-S8-C9-C10 -95°; C11-C12-C13-C14 61° | 0.000 |
| 3 | C6-C7-S8-C9 -180°; C7-S8-C9-C10 91°; C11-C12-C13-C14 -117° | 0.010 |
| 4 | C6-C7-S8-C9 179°; C7-S8-C9-C10 -96°; C11-C12-C13-C14 56° | 0.013 |

C#Cc1nnn([C@@](O)(C(F)F)[C@@H]2CCCc3c(CC)cccc32)n1

| conformer | shape | ΔE (eV) |
| --- | --- | --- |
| 1 | N5-N6-C7-O8 25°; N6-C7-O8-H26 65°; N6-C7-C9-F10 -66°; N6-C7-C12-C13 68°; C16-C17-C18-C19 -71° | 0.000 |
| 2 | N5-N6-C7-O8 7°; N6-C7-O8-H26 50°; N6-C7-C9-F10 -64°; N6-C7-C12-C13 172°; C16-C17-C18-C19 88° | 0.137 |
| 3 | N5-N6-C7-O8 -6°; N6-C7-O8-H26 15°; N6-C7-C9-F10 73°; N6-C7-C12-C13 -175°; C16-C17-C18-C19 -172°; hydrogen bond O8-H···N5 2.01 Å | 0.138 |
| 4 | N5-N6-C7-O8 158°; N6-C7-O8-H26 46°; N6-C7-C9-F10 64°; N6-C7-C12-C13 -172°; C16-C17-C18-C19 -82° | 0.142 |
| 5 | N5-N6-C7-O8 17°; N6-C7-O8-H26 -54°; N6-C7-C9-F10 -53°; N6-C7-C12-C13 -178°; C16-C17-C18-C19 -70° | 0.156 |